## Computed deprotonation enthalpies of NCc1ccnc(O)c1 (isolated molecules, 298.15 K, from a machine-learned potential, ±0.5 kcal/mol)

| ion formed | atom | deprotonation enthalpy (kcal/mol) |
| --- | --- | --- |
| NCc1ccnc([O-])c1 | O | 346.2 |
| [NH-]Cc1ccnc(O)c1 | N | 385.1 |